Computed positions (Å) and forces (eV/Å, ±0.009), distorted molecules. Atoms in the order of the SMILES, hydrogens last

N=C(N)CC1CCC1

Energy above the relaxed shape: 1.28 eV

20
positions, forces
N 1.79 -1.44 1.66 1.31 -7.63 1.72
C 1.57 -0.34 1.24 -0.90 4.18 -2.90
N 1.63 0.67 2.10 0.09 3.74 1.23
C 1.18 0.04 -0.14 0.33 -0.80 -3.13
C -0.29 0.40 -0.30 2.24 3.34 1.85
C -0.96 0.61 -1.61 1.97 2.37 -3.55
C -2.18 0.03 -1.08 -1.14 -3.95 -1.91
C -1.29 -0.62 -0.05 -2.77 -0.35 3.76
H 1.72 -2.14 0.92 -0.10 0.02 0.32
H 2.02 0.50 3.01 0.00 -0.26 -0.15
H 1.91 1.56 1.69 -0.27 -0.32 0.38
H 1.81 0.88 -0.51 -0.30 -0.44 0.28
H 1.38 -0.84 -0.90 -0.17 1.44 1.62
H -0.45 1.36 0.34 -0.08 -1.51 -0.67
H -1.04 1.61 -2.09 0.16 -0.05 0.63
H -0.47 0.05 -2.41 -0.23 -0.52 0.24
H -2.87 0.70 -0.73 -1.49 1.90 1.35
H -2.76 -0.66 -1.74 0.48 0.44 0.37
H -1.71 -0.71 0.97 0.30 0.17 -0.39
H -0.95 -1.58 -0.25 0.58 -1.77 -1.03

Bond to hydrogen, length, relaxed length, force on H away from its neighbour:
N1–H9 1.02 1.01 -0.24
N3–H10 1.00 1.00 -0.09
N3–H11 1.02 1.01 -0.51
C4–H12 1.11 1.09 -0.59
C4–H13 1.18 1.09 -2.15
C5–H14 1.16 1.09 -1.60
C6–H15 1.11 1.09 -0.33
C6–H16 1.09 1.09 -0.01
C7–H17 1.02 1.08 2.71
C7–H18 1.12 1.08 -0.74
C8–H19 1.11 1.08 -0.49
C8–H20 1.04 1.09 2.03

CC[C@@H](C)OC(=O)CC1CCC1

Energy above the relaxed shape: 5.23 eV

30
positions, forces
C 1.33 -2.32 -2.80 -4.38 -2.17 -10.77
C -0.31 -2.16 -2.85 3.91 6.18 -4.92
C -0.60 -0.75 -2.21 -1.56 -2.70 -1.22
C -2.12 -0.44 -2.31 3.31 2.94 2.08
O -0.21 -1.01 -0.86 0.17 2.08 0.93
C 0.07 0.10 -0.16 -0.64 7.55 -5.70
O 0.01 1.39 -0.70 0.02 -7.38 2.60
C 0.53 -0.10 1.16 -6.01 2.66 4.05
C 0.74 1.19 2.00 0.81 1.14 0.90
C -0.49 2.20 2.33 6.09 -1.73 1.89
C 0.17 2.53 3.69 1.01 -3.73 -1.18
C 1.03 1.15 3.64 -0.64 5.33 -5.72
H 1.52 -3.37 -3.32 -0.22 1.79 1.22
H 1.62 -2.39 -1.92 2.90 -0.13 7.91
H 1.88 -1.65 -3.51 -0.67 -0.09 1.26
H -0.73 -2.90 -2.36 -2.30 -3.55 2.19
H -0.68 -2.03 -4.01 0.97 -0.86 2.86
H 0.05 -0.04 -2.70 0.14 0.60 0.25
H -2.56 -1.25 -1.88 -1.79 -2.08 1.34
H -2.40 -0.33 -3.28 -0.69 0.07 -2.93
H -2.38 0.54 -1.81 0.23 -1.06 -0.08
H 1.31 -0.66 1.14 4.96 -3.69 0.17
H -0.35 -0.70 1.61 1.46 0.60 -0.21
H 1.65 1.72 1.58 -1.32 -0.21 0.19
H -0.57 3.02 1.79 -0.61 3.12 -2.92
H -1.33 1.69 2.45 -3.88 -2.22 0.36
H -0.46 2.39 4.50 -1.25 0.89 1.70
H 0.78 3.38 3.64 0.62 1.15 0.32
H 2.00 1.08 3.92 2.86 0.18 0.82
H 0.52 0.40 3.96 -3.50 -4.66 2.62

Bond to hydrogen, length, relaxed length, force on H away from its neighbour:
C1–H13 1.19 1.10 -2.15
C1–H14 0.93 1.09 8.41
C1–H15 1.12 1.08 -1.18
C2–H16 0.98 1.09 4.75
C2–H17 1.22 1.10 -3.09
C3–H18 1.08 1.08 0.37
C4–H19 1.02 1.09 3.00
C4–H20 1.02 1.09 3.00
C4–H21 1.13 1.09 -1.01
C8–H22 0.96 1.09 6.18
C8–H23 1.16 1.10 -1.50
C9–H24 1.13 1.10 -1.23
C10–H25 0.99 1.09 4.25
C10–H26 0.99 1.09 4.48
C11–H27 1.04 1.08 1.97
C11–H28 1.05 1.09 1.28
C12–H29 1.01 1.09 2.96
C12–H30 0.96 1.09 6.36

CC(C)(C)/C=C(/C1CC1)[C@@H]1CO1

Energy above the relaxed shape: 4.94 eV

30
positions, forces
C 2.34 0.14 -0.36 -2.55 -4.42 -1.81
C 1.45 0.50 0.78 0.39 -2.53 2.38
C 1.80 -0.63 1.93 -0.76 12.17 3.64
C 1.91 1.90 1.19 -1.29 -0.64 -1.25
C -0.08 0.49 0.57 4.53 -3.17 -2.67
C -0.80 -0.22 -0.28 -0.68 -2.76 -0.41
C -2.25 -0.02 -0.53 -0.31 -0.65 -0.39
C -2.76 1.32 -0.41 -0.54 4.79 -1.58
C -2.63 0.73 -1.93 6.89 1.45 8.54
C -0.38 -1.50 -0.95 0.43 1.12 -2.21
C -0.91 -2.83 -0.56 3.93 1.69 -4.20
O 0.47 -2.38 -0.34 0.17 -1.31 1.45
H 3.38 0.19 -0.19 1.10 0.36 0.55
H 2.04 0.77 -1.15 0.22 0.43 -1.34
H 2.14 -1.06 -0.70 0.66 3.39 0.72
H 1.08 -0.20 2.89 2.15 -1.28 -2.13
H 2.81 -0.47 2.20 0.83 -0.48 0.28
H 1.45 -1.46 1.75 -2.81 -8.41 -2.23
H 2.98 1.87 1.28 0.52 0.25 1.07
H 1.77 2.46 0.26 -0.28 0.51 0.30
H 1.26 2.27 1.97 0.64 0.41 0.36
H -0.57 1.25 0.91 -2.71 4.83 2.69
H -2.87 -0.92 -0.12 0.84 1.83 -1.16
H -2.07 2.35 -0.31 -1.50 -3.24 0.16
H -3.81 1.60 -0.06 1.62 -0.88 -0.63
H -1.88 1.04 -2.57 1.54 0.62 -0.83
H -3.44 0.47 -2.24 -9.10 -2.95 -3.95
H -0.05 -1.33 -2.01 -0.86 -0.29 0.76
H -0.98 -3.62 -1.25 -0.06 -0.59 -0.92
H -1.48 -2.89 0.22 -3.05 -0.25 4.82

Bond to hydrogen, length, relaxed length, force on H away from its neighbour:
C1–H13 1.05 1.09 1.19
C1–H14 1.05 1.09 1.20
C1–H15 1.26 1.09 -3.52
C3–H16 1.27 1.09 -3.25
C3–H17 1.06 1.10 0.79
C3–H18 0.92 1.09 9.11
C4–H19 1.07 1.09 0.60
C4–H20 1.09 1.10 0.04
C4–H21 1.08 1.09 0.02
C5–H22 0.97 1.09 6.12
C7–H23 1.17 1.09 -2.26
C8–H24 1.24 1.08 -3.50
C8–H25 1.14 1.07 -1.90
C9–H26 1.03 1.07 1.82
C9–H27 0.91 1.08 10.34
C10–H28 1.12 1.09 -1.01
C11–H29 1.05 1.08 1.05
C11–H30 0.97 1.08 5.70

CP(C)C(=C=O)CN

Energy above the relaxed shape: 1.00 eV

18
positions, forces
C -1.38 -0.02 1.59 0.05 -0.03 0.06
P -0.41 -0.91 0.30 0.14 -0.09 -0.20
C 0.89 -1.64 1.37 2.53 -1.58 -2.27
C 0.47 0.45 -0.53 0.00 0.04 0.03
C 1.02 1.35 0.26 -0.05 -0.08 -0.08
O 1.46 2.10 1.03 0.03 0.04 0.05
C 0.51 0.52 -2.05 -0.01 0.01 0.02
N -0.78 0.71 -2.69 0.01 0.04 0.00
H -0.75 0.60 2.22 0.00 0.02 0.02
H -2.13 0.59 1.12 0.01 -0.01 -0.02
H -1.88 -0.76 2.22 0.00 0.00 0.01
H 1.37 -0.89 2.00 0.25 -0.09 -0.14
H 0.44 -2.41 2.00 0.17 -0.19 -0.12
H 1.87 -2.25 0.55 -3.13 1.96 2.64
H 0.94 -0.40 -2.43 0.01 -0.02 -0.01
H 1.18 1.33 -2.35 0.00 0.00 0.00
H -1.39 -0.06 -2.47 -0.02 -0.03 0.01
H -1.22 1.55 -2.34 0.01 -0.01 -0.01

Bond to hydrogen, length, relaxed length, force on H away from its neighbour:
C1–H9 1.09 1.09 0.02
C1–H10 1.07 1.07 0.00
C1–H11 1.09 1.09 0.01
C3–H12 1.09 1.09 -0.03
C3–H13 1.09 1.09 -0.01
C3–H14 1.42 1.09 -4.54
C7–H15 1.08 1.08 0.02
C7–H16 1.09 1.09 0.00
N8–H17 1.01 1.01 0.04
N8–H18 1.01 1.01 -0.02

CC(=O)CCO[SiH2]CCO

Energy above the relaxed shape: 0.50 eV

24
positions, forces
C 1.58 2.05 0.95 -0.87 -0.11 -0.70
C 0.12 1.61 1.08 1.25 1.71 0.03
O -0.27 0.96 2.01 -0.27 -0.72 0.46
C -0.82 2.12 0.03 -1.91 -0.69 1.79
C -1.41 0.93 -0.64 0.22 0.31 -3.47
O -0.32 0.21 -1.32 -0.56 0.05 0.52
Si -0.46 -1.38 -1.80 0.25 0.54 0.40
C 0.64 -2.44 -0.71 -1.14 1.16 1.05
C 0.64 -1.95 0.77 -1.88 1.15 -1.92
O -0.75 -1.75 1.18 0.93 -3.06 -2.70
H 1.65 3.14 0.93 -0.12 -0.12 0.03
H 1.97 1.67 0.01 0.03 0.03 -0.26
H 2.16 1.65 1.74 0.52 -0.30 0.89
H -0.39 2.79 -0.65 0.93 0.87 -1.17
H -1.66 2.67 0.54 0.75 -0.47 -0.26
H -1.95 0.28 -0.02 -0.41 -0.83 1.22
H -2.12 1.24 -1.45 0.45 -0.07 0.67
H 0.01 -1.46 -3.20 -0.08 -0.02 0.11
H -1.90 -1.75 -1.73 0.11 -0.08 -0.02
H 1.64 -2.48 -1.08 0.92 -0.06 -0.33
H 0.23 -3.43 -0.73 -0.20 -0.98 -0.08
H 1.06 -2.66 1.40 1.00 -1.39 1.28
H 1.17 -1.01 0.83 0.16 0.15 0.11
H -0.75 -1.04 1.74 -0.08 2.95 2.34

Bond to hydrogen, length, relaxed length, force on H away from its neighbour:
C1–H11 1.09 1.09 -0.13
C1–H12 1.09 1.09 0.23
C1–H13 1.06 1.08 1.06
C4–H14 1.05 1.09 1.70
C4–H15 1.13 1.09 -0.91
C5–H16 1.05 1.09 1.45
C5–H17 1.12 1.09 -0.79
Si7–H18 1.48 1.48 -0.13
Si7–H19 1.49 1.48 -0.09
C8–H20 1.07 1.09 0.98
C8–H21 1.07 1.09 0.98
C9–H22 1.04 1.09 2.13
C9–H23 1.08 1.08 0.22
O10–H24 0.90 0.97 3.77

C=C/C=N\C(=O)COC(C)=O

Energy above the relaxed shape: 0.58 eV

20
positions, forces
C -0.54 3.58 -0.19 -3.10 1.64 0.93
C -0.15 2.36 -0.37 2.07 -4.42 -1.21
C 1.25 2.05 -0.91 -2.92 3.95 1.69
N 1.76 0.96 -1.10 0.81 -3.33 -0.92
C 0.98 -0.21 -0.97 1.25 -0.64 1.52
O 0.24 -0.66 -1.80 -0.36 0.08 -0.44
C 1.38 -1.01 0.33 0.41 -0.83 -2.31
O 0.56 -2.15 0.49 -0.64 0.02 0.03
C -0.73 -1.85 0.76 -0.10 2.84 0.29
C -1.62 -3.03 0.76 2.14 -1.59 -0.86
O -1.08 -0.68 0.98 0.52 -2.38 -0.39
H -1.59 3.76 0.14 1.23 0.04 -0.22
H 0.08 4.40 -0.40 0.72 1.02 -0.23
H -0.75 1.44 -0.19 0.09 0.96 0.03
H 1.81 2.97 -1.03 0.57 0.05 -0.24
H 2.40 -1.41 0.19 -0.52 0.37 0.10
H 1.32 -0.38 1.16 -0.03 1.02 1.33
H -1.12 -3.84 1.32 -0.29 0.36 -0.08
H -1.70 -3.42 -0.26 -0.07 0.32 0.25
H -2.55 -2.83 1.16 -1.77 0.53 0.73

Bond to hydrogen, length, relaxed length, force on H away from its neighbour:
C1–H12 1.12 1.08 -1.22
C1–H13 1.05 1.08 1.27
C2–H14 1.11 1.08 -0.84
C3–H15 1.08 1.09 0.36
C7–H16 1.10 1.09 -0.63
C7–H17 1.04 1.09 1.68
C10–H18 1.10 1.09 -0.44
C10–H19 1.09 1.09 -0.34
C10–H20 1.03 1.08 1.98